Geometry, computed (isolated molecules, Å, at the energy minimum)

OCB(O)O, CH5BO3:

10
OCB(O)O
O -0.79 0.74 -1.29
C -0.83 0.26 0.06
B 0.59 -0.34 0.39
O 0.82 -0.86 1.62
O 1.57 -0.34 -0.55
H -1.64 1.10 -1.52
H -1.07 1.07 0.76
H -1.61 -0.50 0.18
H 1.72 -1.19 1.71
H 1.24 0.07 -1.36

Rotational constants (GHz): 9.413, 3.707, 2.704

OCC(F)(F)F, C2H3F3O:

9
OCC(F)(F)F
O -1.34 -0.57 0.69
C 0.05 -0.42 0.57
C 0.42 0.31 -0.70
F 1.75 0.49 -0.76
F 0.04 -0.34 -1.79
F -0.15 1.52 -0.74
H -1.74 0.30 0.79
H 0.49 0.13 1.41
H 0.49 -1.41 0.53

Rotational constants (GHz): 5.356, 2.851, 2.820

OC[C@H]1CO1, C3H6O2:

11
OC[C@H]1CO1
O -0.82 0.49 1.47
C -0.68 -0.68 0.69
C 0.28 -0.48 -0.45
C 0.48 0.83 -1.06
O 1.43 0.30 -0.11
H 0.07 0.79 1.66
H -1.67 -0.93 0.30
H -0.34 -1.52 1.30
H 0.50 -1.36 -1.04
H -0.09 1.67 -0.69
H 0.85 0.89 -2.07

Rotational constants (GHz): 10.422, 4.174, 3.841

OCF, CH3FO:

6
OCF
O -0.20 -1.05 0.17
C -0.10 0.27 -0.20
F 1.22 0.60 -0.47
H 0.18 -1.16 1.04
H -0.66 0.39 -1.12
H -0.44 0.95 0.58

Rotational constants (GHz): 45.938, 10.373, 9.165